**Calculated bonds broken and formed (isolated molecules, 298.15 K, bond dissociation enthalpies in kcal/mol, machine-learned potential, ±0.5 kcal/mol)**

C#CCNS(=O)(=O)c1cccc(S(C)(=O)=O)c1 + chlorine, ClCl -> chloroacetylene, C#CCl + CS(=O)(=O)c1cccc(S(=O)(=O)NCCl)c1: ΔH -13.4 kcal/mol
  broken: C-C in C#CCNS(=O)(=O)c1cccc(S(C)(=O)=O)c1 118.8, Cl-Cl in chlorine, ClCl 57.8
  formed: C-Cl in chloroacetylene, C#CCl 109.6, C-Cl in CS(=O)(=O)c1cccc(S(=O)(=O)NCCl)c1 80.4

CNC1CC(O)C1 + hydrogen fluoride, F -> CNF + hydroxycyclobutane, OC1CCC1: ΔH 50.7 kcal/mol
  broken: N-C in CNC1CC(O)C1 85.8, F-H in hydrogen fluoride, F 136.3
  formed: N-F in CNF 70.7, C-H in hydroxycyclobutane, OC1CCC1 100.7

C#CCCC(O)C#N + ammonia, N -> aminoacetylene, C#CN + CCC(O)C#N: ΔH 10.4 kcal/mol
  broken: C-C in C#CCCC(O)C#N 125.4, N-H in ammonia, N 107.2
  formed: C-N in aminoacetylene, C#CN 120.8, C-H in CCC(O)C#N 101.4